# Computed reaction enthalpies from bond strengths (isolated molecules, 298.15 K, bond dissociation enthalpies in kJ/mol, machine-learned potential, ±2 kJ/mol)

CC(C)c1cc(CO)no1 + ClCl → CC(C)c1cc(Cl)no1 + OCCl
Broken: C-C in CC(C)c1cc(CO)no1 438, Cl-Cl in ClCl 242
Formed: C-Cl in CC(C)c1cc(Cl)no1 410, C-Cl in OCCl 348
ΔH = 680 - 758 = -78 kJ/mol

CNC(=O)CS + C → CCNC(=O)CS + [H][H]
Broken: C-H in CNC(=O)CS 392, C-H in C 438
Formed: C-C in CCNC(=O)CS 350, H-H in [H][H] 435
ΔH = 830 - 785 = 45 kJ/mol

C=CCC(C)COC + Br → C=CCBr + CCCOC
Broken: C-C in C=CCC(C)COC 312, Br-H in Br 365
Formed: C-Br in C=CCBr 235, C-H in CCCOC 417
ΔH = 677 - 652 = 25 kJ/mol